Isomers, computed (gas phase, 298.15 K):

C4H7BrO2S (±0.4 kcal/mol)

| isomer | ΔH relative to the lowest isomer listed (kcal/mol) |
| --- | --- |
| O=C(CCO)SCBr | 0.0 |
| OCCOC(=S)CBr | 13.6 |
| COCC(=S)OCBr | 27.4 |

C6H11NO3 (±0.5 kcal/mol)

| isomer | ΔH relative to the lowest isomer listed (kcal/mol) |
| --- | --- |
| CC(=O)OC(=N)CCCO | 0.0 |
| CCC/C(CC(=O)O)=N/O | 20.3 |
| CC/C(COC(C)=O)=N\O | 28.9 |
| CCC/C(=N\O)C(=O)OC | 33.9 |
| CC(=O)C/C(CCO)=N\O | 36.5 |
| CC(=O)CC/C(CO)=N\O | 37.8 |
| COC/C(CC(C)=O)=N\O | 49.9 |
| CC(C)(C)CC(=O)[N+](=O)[O-] | 61.6 |

C8H11NO3 (±0.2 kcal/mol)

| isomer | ΔH relative to the lowest isomer listed (kcal/mol) |
| --- | --- |
| COC[C@H]1C=C[C@@H]([N+](=O)[O-])C=C1 | 0.0 |
| COC[C@H]1C=C[C@H]([N+](=O)[O-])C=C1 | 0.1 |